# Proton affinities of C1OCC(C2CO2)O1, calculated (isolated molecules, 298.15 K, ±0.02 eV)

| ion formed | atom | proton affinity (eV) |
| --- | --- | --- |
| C1OCC(C2C[OH+]2)O1 | O | 8.572 |
| C1OC(C2CO2)C[OH+]1 | O | 8.520 |
| C1OCC(C2CO2)[OH+]1 | O | 8.517 |